**Computed electron affinities of radicals (gas phase, 298.15 K, from a machine-learned potential, ±0.5 kcal/mol)**

| radical | anion | electron affinity (kcal/mol) |
| --- | --- | --- |
| O=C[C]1CCCCC1F | O=C[C-]1CCCCC1F | 49.6 |
| O=C[C]1CCCCC1[N+](=O)[O-] | O=C[C-]1CCCCC1[N+](=O)[O-] | 55.0 |